# Conformers (computed, gas phase, atoms numbered as in the SMILES, hydrogens last, ±0.4 kJ/mol)

## CC(=O)[C@@H]1CCN[C@H]2CCCCN[C@]21C(C)(C)C

conformer: shape | relative energy (kJ/mol)
1: C1-C2-C4-C5 -150°; N13-C14-C15-C16 -75° | 0.0
2: C1-C2-C4-C5 -149°; N13-C14-C15-C16 -69° | 3.1
3: C1-C2-C4-C5 18°; N13-C14-C15-C16 50°; hydrogen bond N13-H···O3 2.22 Å | 3.2
4: C1-C2-C4-C5 -150°; N13-C14-C15-C16 44° | 6.1
5: C1-C2-C4-C5 19°; N13-C14-C15-C16 50°; hydrogen bond N13-H···O3 2.22 Å | 6.8

## CC(=O)[C@@H]1CCN[C@@H]2CCCCS[C@@H]2C1

1: C1-C2-C4-C5 -158° | 0.0
2: C1-C2-C4-C5 58° | 0.7
3: C1-C2-C4-C5 -155° | 8.6
4: C1-C2-C4-C5 -34° | 10.9
5: C1-C2-C4-C5 68° | 14.3

## CC(=O)[C@@H]1CCN[C@H]2CCCCS[C@@H]2C1

1: C1-C2-C4-C5 -151° | 0.0
2: C1-C2-C4-C5 -71° | 1.6
3: C1-C2-C4-C5 84° | 2.4
4: C1-C2-C4-C5 -149° | 2.5
5: C1-C2-C4-C5 -94° | 4.2

## CC(=O)[C@@H]1CCNN1

1: C1-C2-C4-C5 -82°; hydrogen bond N8-H···O3 2.16 Å | 0.0
2: C1-C2-C4-C5 -171° | 10.6
3: C1-C2-C4-C5 -76° | 11.1
4: C1-C2-C4-C5 144° | 12.4
5: C1-C2-C4-C5 -83° | 14.4

## CC(=O)[C@@H]1CCO[C@@]2(SCc3cnns3)C[C@@H](O)[C@@H](S)S[C@H]12

1: C1-C2-C4-C5 -164°; O7-C8-S9-C10 8°; C8-S9-C10-C11 -170°; S9-C10-C11-C12 97°; C16-C17-O18-H37 75° | 0.0
2: C1-C2-C4-C5 -145°; O7-C8-S9-C10 35°; C8-S9-C10-C11 -85°; S9-C10-C11-C12 -46°; C16-C17-O18-H37 74° | 0.9
3: C1-C2-C4-C5 -148°; O7-C8-S9-C10 25°; C8-S9-C10-C11 68°; S9-C10-C11-C12 64°; C16-C17-O18-H37 71° | 7.7
4: C1-C2-C4-C5 13°; O7-C8-S9-C10 34°; C8-S9-C10-C11 72°; S9-C10-C11-C12 -125°; C16-C17-O18-H37 -59° | 8.2
5: C1-C2-C4-C5 61°; O7-C8-S9-C10 38°; C8-S9-C10-C11 79°; S9-C10-C11-C12 -134°; C16-C17-O18-H37 -171° | 10.1

## CC(=O)[C@@H]1CCO[C@@H]2[C@@H]3S[C@H](Cl)S[C@H]3C[C@@H](C(N)=O)[C@H]21

1: C1-C2-C4-C5 38°; C15-C16-C17-N18 -149°; C16-C17-N18-H36 -176°; hydrogen bond N18-H···O3 2.00 Å | 0.0
2: C1-C2-C4-C5 -71°; C15-C16-C17-N18 -131°; C16-C17-N18-H36 10° | 5.7
3: C1-C2-C4-C5 -80°; C15-C16-C17-N18 -129°; C16-C17-N18-H36 15° | 6.2